Bond dissociation enthalpies, calculated (gas phase, 298.15 K, ±1.9 kJ/mol)

NCc1csc(N)n1:

bond: radicals formed | bond dissociation enthalpy (kJ/mol)
C-H: NCc1[c]sc(N)n1 + [H] (hydrogen atom) | 496.6
C-N: NCc1cs[c]n1 + [NH2] (amino radical) | 442.0
N-H: [NH]Cc1csc(N)n1 + [H] (hydrogen atom) | 420.5
C-C: [CH2]N + Nc1n[c]cs1 | 415.4
N-H: [NH]c1nc(CN)cs1 + [H] (hydrogen atom) | 366.9
C-H: N[CH]c1csc(N)n1 + [H] (hydrogen atom) | 333.8
C-N: [NH2] (amino radical) + [CH2]c1csc(N)n1 | 306.8

NCc1csc(O)n1:

C-H: NCc1[c]sc(O)n1 + [H] (hydrogen atom) | 496.8
C-O: NCc1cs[c]n1 + [OH] (hydroxyl radical) | 473.0
N-H: [NH]Cc1csc(O)n1 + [H] (hydrogen atom) | 421.2
C-C: [CH2]N + Oc1n[c]cs1 | 416.8
C-H: N[CH]c1csc(O)n1 + [H] (hydrogen atom) | 333.9
O-H: NCc1csc([O])n1 + [H] (hydrogen atom) | 328.8
C-N: [NH2] (amino radical) + [CH2]c1csc(O)n1 | 306.6

NCc1nc(C=O)cs1:

C-H: NCc1nc(C=O)[c]s1 + [H] (hydrogen atom) | 497.1
C-C: NCc1n[c]cs1 + [CH]=O (formyl radical) | 419.7
N-H: [NH]Cc1nc(C=O)cs1 + [H] (hydrogen atom) | 416.6
C-C: [CH2]N + O=Cc1cs[c]n1 | 406.2
C-H: NCc1nc([C]=O)cs1 + [H] (hydrogen atom) | 385.8
C-H: N[CH]c1nc(C=O)cs1 + [H] (hydrogen atom) | 320.0
C-N: [NH2] (amino radical) + [CH2]c1nc(C=O)cs1 | 305.6

NCc1nc(CO)cs1:

C-H: NCc1nc(CO)[c]s1 + [H] (hydrogen atom) | 495.4
O-H: NCc1nc(C[O])cs1 + [H] (hydrogen atom) | 440.8
C-C: NCc1n[c]cs1 + [CH2]O | 429.3
N-H: [NH]Cc1nc(CO)cs1 + [H] (hydrogen atom) | 421.5
C-C: [CH2]N + OCc1cs[c]n1 | 404.1
C-O: [CH2]c1csc(CN)n1 + [OH] (hydroxyl radical) | 342.9
C-H: NCc1nc([CH]O)cs1 + [H] (hydrogen atom) | 341.6
C-H: N[CH]c1nc(CO)cs1 + [H] (hydrogen atom) | 323.7
C-N: [NH2] (amino radical) + [CH2]c1nc(CO)cs1 | 302.2

NCc1nc(Cl)cs1:

C-H: NCc1nc(Cl)[c]s1 + [H] (hydrogen atom) | 500.3
N-H: [NH]Cc1nc(Cl)cs1 + [H] (hydrogen atom) | 416.7
C-C: [CH2]N + Clc1cs[c]n1 | 408.1
C-Cl: NCc1n[c]cs1 + [Cl] (chlorine atom) | 404.9
C-H: N[CH]c1nc(Cl)cs1 + [H] (hydrogen atom) | 316.7
C-N: [NH2] (amino radical) + [CH2]c1nc(Cl)cs1 | 301.5

NCc1nc(N)cs1:

C-H: NCc1nc(N)[c]s1 + [H] (hydrogen atom) | 481.9
C-N: NCc1n[c]cs1 + [NH2] (amino radical) | 446.1
N-H: [NH]Cc1nc(N)cs1 + [H] (hydrogen atom) | 417.2
C-C: [CH2]N + Nc1cs[c]n1 | 404.5
N-H: [NH]c1csc(CN)n1 + [H] (hydrogen atom) | 367.1
C-H: N[CH]c1nc(N)cs1 + [H] (hydrogen atom) | 316.3
C-N: [NH2] (amino radical) + [CH2]c1nc(N)cs1 | 293.3